Calculated positions (Å), a relaxed molecule. Atoms in the order of the SMILES, hydrogens last

atom  x (Å)   y (Å)   z (Å)
O1    -0.445  -2.543  -1.521
C2    -0.520  -1.664  -0.694
C3    0.675   -0.933  -0.209
C4    0.702   -0.434  1.205
C5    0.628   0.565   0.097
C6    -0.639  1.311   -0.083
O7    -1.724  0.964   0.309
O8    -0.437  2.463   -0.748
H9    -1.483  -1.377  -0.246
H10   1.601   -1.276  -0.646
H11   1.628   -0.517  1.751
H12   -0.207  -0.560  1.776
H13   1.519   1.111   -0.169
H14   -1.301  2.889   -0.821

Bonds of each atom but hydrogen, with their lengths:
O1: C2 1.209
C2: O1 1.209, C3 1.482, H9 1.100
C3: C2 1.482, C4 1.500, C5 1.530, H10 1.080
C4: C3 1.500, C5 1.494, H11 1.078, H12 1.081
C5: C3 1.530, C4 1.494, C6 1.481, H13 1.078
C6: C5 1.481, O7 1.205, O8 1.345
O7: C6 1.205
O8: C6 1.345, H14 0.966

Double bonds: O1=C2, C6=O7

SMILES: O=C[C@@H]1C[C@@H]1C(=O)O